**Calculated reaction enthalpies from bond strengths (isolated molecules, 298.15 K, bond dissociation enthalpies in kJ/mol, ±2 kJ/mol)**

CS(=O)(=O)CN + methane, C -> dimethyl sulfone, CS(C)(=O)=O + methylamine, CN: ΔH 24 kJ/mol
  broken: S-C in CS(=O)(=O)CN 276, C-H in methane, C 438
  formed: S-C in dimethyl sulfone, CS(C)(=O)=O 302, C-H in methylamine, CN 388

C=CC=C(O)C(=O)S + hydrogen bromide, Br -> C=CC=C(O)C(=O)Br + hydrogen sulfide, S: ΔH 14 kJ/mol
  broken: C-S in C=CC=C(O)C(=O)S 319, Br-H in hydrogen bromide, Br 365
  formed: C-Br in C=CC=C(O)C(=O)Br 290, S-H in hydrogen sulfide, S 380

Cc1ccc(C2=CC(=O)OC2=O)cc1 + hydrogen fluoride, F -> O=C1C=C(F)C(=O)O1 + toluene, Cc1ccccc1: ΔH 99 kJ/mol
  broken: C-C in Cc1ccc(C2=CC(=O)OC2=O)cc1 534, F-H in hydrogen fluoride, F 570
  formed: C-F in O=C1C=C(F)C(=O)O1 533, C-H in toluene, Cc1ccccc1 472